**Conformers (calculated, gas phase, atoms numbered as in the SMILES, hydrogens last, from a machine-learned potential, ±0.4 kJ/mol)**

**CN(C)C(C)(C)[C@@]1(C(F)(F)F)c2nc[nH]c2[C@@H]1[Si](C)(C)C**

conformer: shape, ΔE (kJ/mol)
- 1: C1-N2-C4-C5 -77°; N2-C4-C7-C8 -43°; C4-C7-C8-F9 77°; C16-C17-Si18-C19 -148°, 0.0
- 2: C1-N2-C4-C5 -35°; N2-C4-C7-C8 173°; C4-C7-C8-F9 -73°; C16-C17-Si18-C19 -58°, 5.2

**CCc1cc2cccc(C3CC3)c2[nH]1**

- 1: C1-C2-C3-C4 1°; C8-C9-C10-C11 -41°, 0.0
- 2: C1-C2-C3-C4 -111°; C8-C9-C10-C11 42°, 0.5
- 3: C1-C2-C3-C4 113°; C8-C9-C10-C11 111°, 0.6
- 4: C1-C2-C3-C4 -112°; C8-C9-C10-C11 144°, 7.7